## Bond dissociation enthalpies of CC(F)C(F)F (calculated, isolated molecules, 298.15 K, ±0.4 kcal/mol)

bond	radicals formed	bond dissociation enthalpy (kcal/mol)
C-F	CC(F)[CH]F + [F]	119.8
C-F	C[CH]C(F)F + [F]	112.9
C-H	[CH2]C(F)C(F)F + [H]	103.7
C-H	CC(F)[C](F)F + [H]	102.1
C-H	C[C](F)C(F)F + [H]	99.3
C-C	[CH3] + F[CH]C(F)F	94.7
C-C	C[CH]F + F[CH]F	93.8